**Calculated conformers (isolated molecules, atoms numbered as in the SMILES, hydrogens last, from a machine-learned potential, ±0.1 kcal/mol)**

O=C[C@@H]1C[C@H](C(=O)O)OC1=O:

conformer,shape,ΔE (kcal/mol)
1,O1-C2-C3-C4 -18°; C4-C5-C6-O7 -90°; C5-C6-O8-H17 -175°,0.00
2,O1-C2-C3-C4 -12°; C4-C5-C6-O7 86°; C5-C6-O8-H17 175°,0.46
3,O1-C2-C3-C4 -8°; C4-C5-C6-O7 92°; C5-C6-O8-H17 177°,1.58
4,O1-C2-C3-C4 -10°; C4-C5-C6-O7 -99°; C5-C6-O8-H17 -176°,1.70
5,O1-C2-C3-C4 -9°; C4-C5-C6-O7 64°; C5-C6-O8-H17 -2°,2.03

O=C[C@@H]1C[C@H](C(F)(F)F)C(=O)O1:

conformer,shape,ΔE (kcal/mol)
1,O1-C2-C3-C4 -50°; C4-C5-C6-F7 61°,0.00
2,O1-C2-C3-C4 -89°; C4-C5-C6-F7 56°,0.20
3,O1-C2-C3-C4 111°; C4-C5-C6-F7 -63°,2.69
4,O1-C2-C3-C4 120°; C4-C5-C6-F7 -177°,2.70

O=C[C@@H]1C[C@@H](Cc2ccccc2)C(=O)O1:

conformer,shape,ΔE (kcal/mol)
1,O1-C2-C3-C4 -88°; C4-C5-C6-C7 52°; C5-C6-C7-C8 -96°,0.00
2,O1-C2-C3-C4 -36°; C4-C5-C6-C7 52°; C5-C6-C7-C8 83°,0.17
3,O1-C2-C3-C4 -38°; C4-C5-C6-C7 -64°; C5-C6-C7-C8 -74°,0.78
4,O1-C2-C3-C4 -93°; C4-C5-C6-C7 -68°; C5-C6-C7-C8 106°,1.25
5,O1-C2-C3-C4 96°; C4-C5-C6-C7 -63°; C5-C6-C7-C8 104°,1.63

O=C[C@@H]1C[C@@H](Cl)C(=O)O1:

conformer,shape,ΔE (kcal/mol)
1,O1-C2-C3-C4 -37°,0.00
2,O1-C2-C3-C4 -31°,0.58
3,O1-C2-C3-C4 92°,1.57
4,O1-C2-C3-C4 105°,1.97

O=C[C@@H]1C[C@H](Cl)C(=O)O1:

conformer,shape,ΔE (kcal/mol)
1,O1-C2-C3-C4 -59°,0.00
2,O1-C2-C3-C4 -89°,1.04
3,O1-C2-C3-C4 119°,2.71
4,O1-C2-C3-C4 109°,3.51

O=C[C@@H]1C[C@@H](Cl)OC1=O:

conformer,shape,ΔE (kcal/mol)
1,O1-C2-C3-C4 -10°,0.00
2,O1-C2-C3-C4 2°,1.88